Effects of one substituent (calculated, gas phase, 298.15 K, ±3 kJ/mol)

Bond dissociation enthalpy

| substituent | molecule | product | bond dissociation enthalpy (kJ/mol) |
| --- | --- | --- | --- |
| acetoxy | CC(=O)OCOC(=O)c1cccc(OC(C)=O)c1 | CC(=O)O[CH]OC(=O)c1cccc(OC(C)=O)c1 + [H] | 417.0 |
| methylsulfonyl | CC(=O)OCOC(=O)c1cccc(S(C)(=O)=O)c1 | CC(=O)O[CH]OC(=O)c1cccc(S(C)(=O)=O)c1 + [H] | 420.6 |
| nitro | CC(=O)OCOC(=O)c1cccc([N+](=O)[O-])c1 | CC(=O)O[CH]OC(=O)c1cccc([N+](=O)[O-])c1 + [H] | 421.1 |
| trifluoromethyl | CC(=O)OCOC(=O)c1cccc(C(F)(F)F)c1 | CC(=O)O[CH]OC(=O)c1cccc(C(F)(F)F)c1 + [H] | 421.3 |
| cyano | CC(=O)OCOC(=O)c1cccc(C#N)c1 | CC(=O)O[CH]OC(=O)c1cccc(C#N)c1 + [H] | 421.4 |
| mercapto | CC(=O)OCOC(=O)c1cccc(S)c1 | CC(=O)O[CH]OC(=O)c1cccc(S)c1 + [H] | 421.9 |
| methoxy | COc1cccc(C(=O)OCOC(C)=O)c1 | COc1cccc(C(=O)O[CH]OC(C)=O)c1 + [H] | 422.0 |
| acetamido | CC(=O)Nc1cccc(C(=O)OCOC(C)=O)c1 | CC(=O)Nc1cccc(C(=O)O[CH]OC(C)=O)c1 + [H] | 422.6 |

| substituent | molecule | product | bond dissociation enthalpy (kJ/mol) |
| --- | --- | --- | --- |
| isopropenyl | C=C(C)C(CNC(C)=O)(OC)OC | C=C(C)[C](OC)OC + [CH2]NC(C)=O | 299.6 |
| 4-pyridyl | COC(CNC(C)=O)(OC)c1ccncc1 | CO[C](OC)c1ccncc1 + [CH2]NC(C)=O | 306.6 |
| dimethylphosphino | COC(CNC(C)=O)(OC)P(C)C | CO[C](OC)P(C)C + [CH2]NC(C)=O | 322.6 |
| isopropyl | COC(CNC(C)=O)(OC)C(C)C | CO[C](OC)C(C)C + [CH2]NC(C)=O | 335.7 |
| mercapto | COC(S)(CNC(C)=O)OC | CO[C](S)OC + [CH2]NC(C)=O | 336.2 |
| benzyl | COC(CNC(C)=O)(Cc1ccccc1)OC | CO[C](Cc1ccccc1)OC + [CH2]NC(C)=O | 346.0 |
| H | COC(CNC(C)=O)OC | CO[CH]OC + [CH2]NC(C)=O | 348.7 |
| fluoro | COC(F)(CNC(C)=O)OC | CO[C](F)OC + [CH2]NC(C)=O | 371.3 |

Deprotonation enthalpy

| substituent | molecule | product | deprotonation enthalpy (kJ/mol) |
| --- | --- | --- | --- |
| nitro | NC(C(=O)NC[N+](=O)[O-])c1ccccc1 | NC(C(=O)N[CH-][N+](=O)[O-])c1ccccc1 | 1442.1 |
| formyl | NC(C(=O)NCC=O)c1ccccc1 | NC(C(=O)N[CH-]C=O)c1ccccc1 | 1457.6 |
| acetyl | CC(=O)CNC(=O)C(N)c1ccccc1 | CC(=O)[CH-]NC(=O)C(N)c1ccccc1 | 1468.1 |
| carboxy | NC(C(=O)NCC(=O)O)c1ccccc1 | NC(C(=O)N[CH-]C(=O)O)c1ccccc1 | 1486.4 |
| methoxycarbonyl | COC(=O)CNC(=O)C(N)c1ccccc1 | COC(=O)[CH-]NC(=O)C(N)c1ccccc1 | 1503.1 |
| carbamoyl | NC(=O)CNC(=O)C(N)c1ccccc1 | NC(=O)[CH-]NC(=O)C(N)c1ccccc1 | 1514.4 |
| methylsulfonyl | CS(=O)(=O)CNC(=O)C(N)c1ccccc1 | CS(=O)(=O)[CH-]NC(=O)C(N)c1ccccc1 | 1517.6 |
| cyano | N#CCNC(=O)C(N)c1ccccc1 | N#C[CH-]NC(=O)C(N)c1ccccc1 | 1518.9 |